Computed electron affinities of radicals (isolated molecules, 298.15 K, ±0.5 kcal/mol)

radical	anion	electron affinity (kcal/mol)
N[C](C=O)c1ccoc1	N[C-](C=O)c1ccoc1	34.1
N[C](C12CCCC1NCN2)S(N)(=O)=O	N[C-](C12CCCC1NCN2)S(N)(=O)=O	34.2
[NH]C(C=O)c1ccoc1	[NH-]C(C=O)c1ccoc1	41.3
[NH]C(C(=NO)S(=O)(=O)Nc1cccnc1)C1CCCCOC1	[NH-]C(C(=NO)S(=O)(=O)Nc1cccnc1)C1CCCCOC1	45.9
[NH]C(C=O)c1nnno1	[NH-]C(C=O)c1nnno1	55.1
N[C](C=O)c1nnno1	N[C-](C=O)c1nnno1	57.2
[NH]c1nncn1C(N)=O	[NH-]c1nncn1C(N)=O	62.4
[NH]C(CF)(c1nnsn1)c1nnc([N+](=O)[O-])o1	[NH-]C(CF)(c1nnsn1)c1nnc([N+](=O)[O-])o1	64.6
NC(C(=N[O])S(=O)(=O)Nc1cccnc1)C1CCCCOC1	NC(C(=N[O-])S(=O)(=O)Nc1cccnc1)C1CCCCOC1	72.9
[NH]C(=O)n1nccn1	[NH-]C(=O)n1nccn1	81.2
NC(C(=NO)S(=O)(=O)[N]c1cccnc1)C1CCCCOC1	NC(C(=NO)S(=O)(=O)[N-]c1cccnc1)C1CCCCOC1	82.7
[NH]S(=O)(=O)C(N)C12CCCC1NCN2	[NH-]S(=O)(=O)C(N)C12CCCC1NCN2	84.7
[NH]C(=O)n1nnc2c1CC(O)(OC(F)(F)F)CC2	[NH-]C(=O)n1nnc2c1CC(O)(OC(F)(F)F)CC2	90.8
[NH]C(=O)n1cnnc1N	[NH-]C(=O)n1cnnc1N	93.9
[NH]C(=O)n1cnnc1Br	[NH-]C(=O)n1cnnc1Br	94.8